Reaction thermochemistry (computed, isolated molecules, 298.15 K, ±0.02 to 0.04 eV)

reaction: heat of reaction (eV)
N#CCNCC(F)(F)F + C → CC#N + CNCC(F)(F)F: 0.011
N#CCNCC(F)(F)F + ClCl → N#CC(Cl)NCC(F)(F)F + Cl: -1.174
N#CCNCC(F)(F)F + O → NC(=O)CNCC(F)(F)F: -0.923
N#CCNCC(F)(F)F + C → CCNCC#N + FC(F)F: 0.272
N#CCNCC(F)(F)F + ClCl → N#CCNC(Cl)C(F)(F)F + Cl: -1.229
COCC(=O)C(=O)S(C)(=O)=O + C#N → COCC(O)(C#N)C(=O)S(C)(=O)=O: -0.607
COCC(=O)C(=O)S(C)(=O)=O + ClCl → CS(=O)(=O)C(=O)C(=O)COCCl + Cl: -1.361
COCC(=O)C(=O)S(C)(=O)=O + CN → CN=C(COC)C(=O)S(C)(=O)=O + O: -0.219
COCC(=O)C(=O)S(C)(=O)=O + C → COCC(C)=O + CS(=O)(=O)C=O: 0.001
COCC(=O)C(=O)S(C)(=O)=O + NO → COCC(=NO)C(=O)S(C)(=O)=O + O: -0.628
COCC(=O)C(=O)S(C)(=O)=O + CO → COCC(O)(OC)C(=O)S(C)(=O)=O: -0.715
COCC(=O)C(=O)S(C)(=O)=O + [H][H] → COCC(O)C(=O)S(C)(=O)=O: -1.113
COCC(=O)C(=O)S(C)(=O)=O + O → COCC(O)(O)C(=O)S(C)(=O)=O: -0.518
CN(CN)S(=O)(=O)C1c2n[nH]nc2CC1C=NO + ClCl → CN(CN)S(=O)(=O)C1c2n[nH]nc2CC1(Cl)C=NO + Cl: -1.074
CN(CN)S(=O)(=O)C1c2n[nH]nc2CC1C=NO + ClCl → NCN(CCl)S(=O)(=O)C1c2n[nH]nc2CC1C=NO + Cl: -1.304
CN(CN)S(=O)(=O)C1c2n[nH]nc2CC1C=NO + [H][H] → CN(CN)S(=O)(=O)C1c2n[nH]nc2CC1CNO: -0.546
CN(CN)S(=O)(=O)C1c2n[nH]nc2CC1C=NO + C → C=NO + CC1Cc2n[nH]nc2C1S(=O)(=O)N(C)CN: 0.258
CC(=O)Oc1cccnc1C(C)(C)C + ClCl → CC(=O)Oc1c(Cl)ccnc1C(C)(C)C + Cl: -1.227
CC(=O)Oc1cccnc1C(C)(C)C + ClCl → CC(=O)Oc1ccc(Cl)nc1C(C)(C)C + Cl: -1.334
CC(=O)Oc1cccnc1C(C)(C)C + ClCl → CC(C)(C)c1ncccc1OC(=O)CCl + Cl: -0.974
CC(=O)Oc1cccnc1C(C)(C)C + ClCl → CC(=O)Oc1cccnc1C(C)(C)CCl + Cl: -1.243
CC(=O)Oc1cccnc1C(C)(C)C + C → CC(=O)Oc1cccnc1C + CC(C)C: 0.061
CC(=O)Oc1cccnc1C(C)(C)C + O[N+](=O)[O-] → CC(=O)Oc1c([N+](=O)[O-])ccnc1C(C)(C)C + O: -1.079
CC(=O)Oc1cccnc1C(C)(C)C + O → CC(=O)O + CC(C)(C)c1ncccc1O: -0.070
CC(=O)Oc1cccnc1C(C)(C)C + O[N+](=O)[O-] → CC(=O)Oc1cc([N+](=O)[O-])cnc1C(C)(C)C + O: -1.224
CC(C)C1CCCCC1C1CC1 + [H][H] → CC(C)C1CCCCC1C(C)C: -1.525
CC(C)C1CCCCC1C1CC1 + C → CC + CCC1CCCCC1C1CC1: 0.137
CC(C)C1CCCCC1C1CC1 + C → CC1CCCCC1C1CC1 + CCC: 0.098
CC(C)C1CCCCC1C1CC1 + ClCl → CC(C)C1CCCCC1C1CC1Cl + Cl: -1.228
CC(C)C1CCCCC1C1CC1 + [H][H] → CCCC1CCCCC1C(C)C: -1.503
CC(C)C1CCCCC1C1CC1 + ClCl → CC(C)C1(Cl)CCCCC1C1CC1 + Cl: -1.405
CC(C)(C)CC(O)CS → CC(C)(C)C=CCS + O: 0.446
CC(C)(C)CC(O)CS + C → CC(C)C + CCC(O)CS: 0.140
CC(C)(C)CC(O)CS → CC(C)(C)CC(=O)CS + [H][H]: 0.662
CC(C)(C)CC(O)CS + ClCl → CC(C)(C)CC(O)(Cl)CS + Cl: -1.434
CC(C)(C)CC(O)CS + C → CC(C)(C)C + CC(O)CS: 0.016
CC(C)(C)CC(O)CS → CC(C)(C)CC=CS + O: 0.410
CC(C)(C)CC(O)CS + ClCl → CC(C)(CCl)CC(O)CS + Cl: -1.306
Brc1ccoc1 + Cl → Clc1ccoc1 + Br: 0.064
Brc1ccoc1 + ClCl → Clc1occc1Br + Cl: -1.124
Brc1ccoc1 + ClCl → Clc1cc(Br)co1 + Cl: -1.129
Brc1ccoc1 + O[N+](=O)[O-] → O=[N+]([O-])c1occc1Br + O: -0.965
Brc1ccoc1 + O[N+](=O)[O-] → O=[N+]([O-])c1cocc1Br + O: -1.003
COC(=O)c1ccc2nc(OC)[nH]c2c1 + ClCl → COc1nc2ccc(C(=O)OCCl)cc2[nH]1 + Cl: -1.234
COC(=O)c1ccc2nc(OC)[nH]c2c1 + O[N+](=O)[O-] → COC(=O)c1cc([N+](=O)[O-])c2nc(OC)[nH]c2c1 + O: -1.132
COC(=O)c1ccc2nc(OC)[nH]c2c1 + O[N+](=O)[O-] → COC(=O)c1ccc2nc(OC)[nH]c2c1[N+](=O)[O-] + O: -1.096
COC(=O)c1ccc2nc(OC)[nH]c2c1 + ClCl → COC(=O)c1ccc2nc(OCCl)[nH]c2c1 + Cl: -1.217
COC(=O)c1ccc2nc(OC)[nH]c2c1 + C → COC=O + COc1nc2ccc(C)cc2[nH]1: 0.506
COC(=O)c1ccc2nc(OC)[nH]c2c1 + ClCl → COC(=O)c1ccc2nc(OC)[nH]c2c1Cl + Cl: -1.076
COC(=O)c1ccc2nc(OC)[nH]c2c1 + ClCl → COC(=O)c1cc(Cl)c2nc(OC)[nH]c2c1 + Cl: -1.221
COC(=O)c1ccc2nc(OC)[nH]c2c1 + O → CO + COc1nc2ccc(C(=O)O)cc2[nH]1: 0.207